Conformers of CO[C@H]1C=C[C@H](C)C=C1 (calculated, isolated molecules, atoms numbered as in the SMILES, hydrogens last, from a machine-learned potential, ±0.4 kJ/mol):

conformer  shape             relative energy (kJ/mol)
1          C1-O2-C3-C4 -63°  0.0
2          C1-O2-C3-C4 159°  4.9